A distorted molecule: calculated positions (pm), displacements from the relaxed shape (pm), forces (nN, ±0.014) and work on the way back, half of force times distance (zJ); atoms in the order of the SMILES, hydrogens last

# C=C(CO/C=C/c1ccco1)CC(C)=O

29
positions, displacements, forces, work
C 251.8 -43.2 -119.1 -2.4 0.1 2.1 1.472 0.738 -1.422 3
C 140.4 -105.9 -88.6 1.5 -4.0 0.3 -2.238 1.725 -1.322 5
C 22.6 -96.7 -186.0 0.3 4.0 -1.7 0.535 -3.891 1.629 9
O -102.4 -93.2 -119.7 1.3 0.8 -1.7 -0.652 0.895 0.518 1
C -137.3 23.1 -58.9 -0.3 -0.4 1.1 1.312 2.161 0.099 1
C -63.7 138.8 -49.9 -0.6 3.5 3.6 1.714 -5.434 -3.127 16
C -109.3 255.1 10.6 0.7 -0.2 -1.3 -2.757 -0.530 1.725 2
C -50.7 370.7 32.8 -0.1 -5.4 0.1 1.957 5.404 1.153 15
C -144.1 458.4 109.1 1.0 2.7 3.9 3.567 -2.850 -3.010 8
C -247.8 379.4 121.5 6.4 1.8 -1.1 -6.647 -0.887 2.831 24
O -235.7 255.1 69.5 -0.7 0.2 3.0 1.573 0.348 -1.005 2
C 116.0 -175.1 37.7 -3.1 0.4 -2.2 3.330 -1.055 3.503 9
C 86.1 -321.9 21.9 -0.3 0.9 -0.6 -0.306 0.500 2.755 1
C 38.6 -393.9 147.3 1.4 -0.1 1.5 -1.617 0.868 -1.282 2
O 101.2 -378.8 -81.6 1.9 0.6 2.1 0.230 -1.280 -2.397 3
H 260.9 12.9 -212.8 -4.1 1.3 1.0 -0.062 -0.338 0.582 0
H 340.2 -51.0 -59.2 -0.4 -1.8 -2.7 0.449 0.065 0.493 1
H 32.1 -19.0 -256.5 0.6 -0.7 -1.1 0.289 1.775 -1.176 0
H 19.2 -194.0 -238.0 -0.2 1.0 0.2 0.042 0.812 0.031 0
H -235.4 20.0 -15.1 0.4 1.6 1.4 -0.290 -0.412 0.033 0
H 37.8 139.6 -97.1 1.5 -0.7 -2.0 -1.711 0.348 1.020 2
H 49.2 400.6 1.9 1.2 -3.7 1.3 -0.516 -0.411 0.018 0
H -131.4 558.5 135.9 1.7 1.6 -3.5 0.190 1.739 0.692 0
H -347.3 393.8 169.7 2.0 0.8 -0.4 1.779 0.046 -0.765 -2
H 38.9 -130.9 99.7 0.6 -1.2 2.0 -0.497 0.458 -0.153 1
H 211.6 -170.6 108.1 2.7 -1.7 6.3 -2.698 -0.094 -2.313 11
H 99.1 -368.4 232.3 1.2 -0.8 -0.1 0.288 0.141 0.656 0
H 38.3 -499.6 127.5 0.0 1.6 -2.3 0.125 -0.565 0.129 1
H -66.6 -361.6 165.2 -1.7 -0.3 -1.3 1.139 -0.273 0.102 1

Sum of the work: 112 zJ. Energy above the relaxed shape: 114 zJ